# Conformers (calculated, gas phase, atoms numbered as in the SMILES, hydrogens last, ±0.4 kJ/mol)

## C1COCCCSC1

conformer	shape	relative energy (kJ/mol)
1	differs in other angles	0.0
2	differs in other angles	12.7
3	differs in other angles	15.7

## C1COCCOC1

conformer	shape	relative energy (kJ/mol)
1	differs in other angles	0.0
2	differs in other angles	7.4
3	differs in other angles	17.0

## C1COCN[C@H](CO[C@H]2C[C@H]3CCN[C@@H]3C2)C1

conformer	shape	relative energy (kJ/mol)
1	N5-C6-C7-O8 -67°; C6-C7-O8-C9 166°; C7-O8-C9-C10 164°	0.0
2	N5-C6-C7-O8 -64°; C6-C7-O8-C9 -180°; C7-O8-C9-C10 164°	0.7
3	N5-C6-C7-O8 -66°; C6-C7-O8-C9 176°; C7-O8-C9-C10 72°	1.5
4	N5-C6-C7-O8 -66°; C6-C7-O8-C9 175°; C7-O8-C9-C10 163°	3.3